# Conformers, computed (isolated molecules, atoms numbered as in the SMILES, hydrogens last, from a machine-learned potential, ±0.004 eV)

## C=C(C)[C@@H]1C(=O)N[C@@H]1OC

| conformer | shape | relative energy (eV) |
| --- | --- | --- |
| 1 | C1-C2-C4-C5 -144°; N7-C8-O9-C10 173° | 0.000 |
| 2 | C1-C2-C4-C5 -143°; N7-C8-O9-C10 75° | 0.017 |

## C=C(C)[C@@H]1C(=O)N[C@H]1OC

| conformer | shape | relative energy (eV) |
| --- | --- | --- |
| 1 | C1-C2-C4-C5 -10°; N7-C8-O9-C10 -74° | 0.000 |
| 2 | C1-C2-C4-C5 -139°; N7-C8-O9-C10 -179° | 0.010 |
| 3 | C1-C2-C4-C5 -139°; N7-C8-O9-C10 -74° | 0.012 |
| 4 | C1-C2-C4-C5 -7°; N7-C8-O9-C10 -179° | 0.016 |

## CC(=O)CC/C(=N/O)[C@@H]1CO1

| conformer | shape | relative energy (eV) |
| --- | --- | --- |
| 1 | C1-C2-C4-C5 -165°; C2-C4-C5-C6 66°; C4-C5-C6-N7 27°; C6-N7-O8-H19 -178°; C5-C6-C9-C10 57° | 0.000 |
| 2 | C1-C2-C4-C5 -160°; C2-C4-C5-C6 66°; C4-C5-C6-N7 17°; C6-N7-O8-H19 -179°; C5-C6-C9-C10 58° | 0.001 |
| 3 | C1-C2-C4-C5 175°; C2-C4-C5-C6 -178°; C4-C5-C6-N7 109°; C6-N7-O8-H19 -177°; C5-C6-C9-C10 78° | 0.099 |
| 4 | C1-C2-C4-C5 90°; C2-C4-C5-C6 -172°; C4-C5-C6-N7 -103°; C6-N7-O8-H19 -178°; C5-C6-C9-C10 62° | 0.108 |
| 5 | C1-C2-C4-C5 72°; C2-C4-C5-C6 71°; C4-C5-C6-N7 95°; C6-N7-O8-H19 -179°; C5-C6-C9-C10 86° | 0.118 |

## CC(=O)CC/C(=N\O)[C@@H]1CO1

| conformer | shape | relative energy (eV) |
| --- | --- | --- |
| 1 | C1-C2-C4-C5 178°; C2-C4-C5-C6 -65°; C4-C5-C6-N7 -68°; C6-N7-O8-H19 -177°; C5-C6-C9-C10 145° | 0.000 |
| 2 | C1-C2-C4-C5 173°; C2-C4-C5-C6 177°; C4-C5-C6-N7 82°; C6-N7-O8-H19 178°; C5-C6-C9-C10 143° | 0.022 |
| 3 | C1-C2-C4-C5 -177°; C2-C4-C5-C6 178°; C4-C5-C6-N7 83°; C6-N7-O8-H19 178°; C5-C6-C9-C10 144° | 0.022 |
| 4 | C1-C2-C4-C5 -174°; C2-C4-C5-C6 -179°; C4-C5-C6-N7 -80°; C6-N7-O8-H19 -178°; C5-C6-C9-C10 146° | 0.068 |

## C=CCNC(=O)CC(C)C

| conformer | shape | relative energy (eV) |
| --- | --- | --- |
| 1 | C1-C2-C3-N4 122°; C2-C3-N4-C5 93°; C3-N4-C5-O6 5°; N4-C5-C7-C8 133°; C5-C7-C8-C9 173° | 0.000 |
| 2 | C1-C2-C3-N4 120°; C2-C3-N4-C5 124°; C3-N4-C5-O6 1°; N4-C5-C7-C8 129°; C5-C7-C8-C9 174° | 0.001 |
| 3 | C1-C2-C3-N4 120°; C2-C3-N4-C5 130°; C3-N4-C5-O6 -2°; N4-C5-C7-C8 133°; C5-C7-C8-C9 -64° | 0.002 |
| 4 | C1-C2-C3-N4 120°; C2-C3-N4-C5 90°; C3-N4-C5-O6 7°; N4-C5-C7-C8 -135°; C5-C7-C8-C9 -174° | 0.004 |
| 5 | C1-C2-C3-N4 119°; C2-C3-N4-C5 83°; C3-N4-C5-O6 8°; N4-C5-C7-C8 67°; C5-C7-C8-C9 56° | 0.043 |

## N#Cc1ccc(CC(=O)[C@@H](O)C=O)cc1

| conformer | shape | relative energy (eV) |
| --- | --- | --- |
| 1 | C5-C6-C7-C8 113°; C6-C7-C8-O9 104°; C7-C8-C10-O11 -20°; C8-C10-O11-H21 126°; C8-C10-C12-O13 -128°; hydrogen bond O11-H···O13 2.02 Å | 0.000 |
| 2 | C5-C6-C7-C8 -76°; C6-C7-C8-O9 112°; C7-C8-C10-O11 175°; C8-C10-O11-H21 2°; C8-C10-C12-O13 68°; hydrogen bond O11-H···O9 1.99 Å | 0.021 |
| 3 | C5-C6-C7-C8 -110°; C6-C7-C8-O9 -67°; C7-C8-C10-O11 179°; C8-C10-O11-H21 0°; C8-C10-C12-O13 76°; hydrogen bond O11-H···O9 1.99 Å | 0.045 |